Calculated bonds broken and formed (isolated molecules, 298.15 K, bond dissociation enthalpies in kJ/mol, from a machine-learned potential, ±3 kJ/mol):

O=C(O)c1ccc2c(CO)c[nH]c2c1 + CCl → C + O=C(O)c1ccc2c(C(O)Cl)c[nH]c2c1
Broken: H-C in O=C(O)c1ccc2c(CO)c[nH]c2c1 356.1, C-Cl in CCl 349.7
Formed: H-C in C 438.0, C-Cl in O=C(O)c1ccc2c(C(O)Cl)c[nH]c2c1 305.9
ΔH = 705.8 - 743.9 = -38.1 kJ/mol